# Bonds broken and formed, calculated (gas phase, 298.15 K, bond dissociation enthalpies in kcal/mol, from a machine-learned potential, ±0.5 kcal/mol)

COCOCS(C)(=O)=O + CCl -> C + CS(=O)(=O)COCOCCl: ΔH -6.6 kcal/mol
  broken: H-C in COCOCS(C)(=O)=O 97.7, C-Cl in CCl 83.6
  formed: H-C in C 104.7, C-Cl in CS(=O)(=O)COCOCCl 83.2